# Computed reaction enthalpies from bond strengths (isolated molecules, 298.15 K, bond dissociation enthalpies in kJ/mol, ±2 kJ/mol)

CC(=O)C1CC(S)C(=O)O1 + chloromethane (CCl) -> acetone (CC(C)=O) + O=C1OC(Cl)CC1S
Broken: C-C in CC(=O)C1CC(S)C(=O)O1 338.4, C-Cl in chloromethane (CCl) 349.7
Formed: C-C in acetone (CC(C)=O) 352.2, C-Cl in O=C1OC(Cl)CC1S 348.3
ΔH = 688.1 - 700.5 = -12.4 kJ/mol

CC(=O)C1CC([N+](=O)[O-])OC1=O + hydrogen chloride (Cl) -> CC(=O)C1(Cl)CC([N+](=O)[O-])OC1=O + hydrogen ([H][H])
Broken: C-H in CC(=O)C1CC([N+](=O)[O-])OC1=O 379.7, Cl-H in hydrogen chloride (Cl) 431.1
Formed: C-Cl in CC(=O)C1(Cl)CC([N+](=O)[O-])OC1=O 288.7, H-H in hydrogen ([H][H]) 435.4
ΔH = 810.8 - 724.1 = 86.7 kJ/mol